**Electron affinities of radicals (computed, isolated molecules, 298.15 K, machine-learned potential, ±3 kJ/mol)**

radical,anion,electron affinity (kJ/mol)
C[N]CC#Cc1nc(NC(=O)c2nnsn2)n(C(C)(C)CCl)n1,C[N-]CC#Cc1nc(NC(=O)c2nnsn2)n(C(C)(C)CCl)n1,151
CNCC#Cc1nc([N]C(=O)c2nnsn2)n(C(C)(C)CCl)n1,CNCC#Cc1nc([N-]C(=O)c2nnsn2)n(C(C)(C)CCl)n1,357
CN[CH]C(=O)CC(=O)c1nncn1CCO,CN[CH-]C(=O)CC(=O)c1nncn1CCO,192
CNCC(=O)[CH]C(=O)c1nncn1CCO,CNCC(=O)[CH-]C(=O)c1nncn1CCO,332
CNCC(=O)CC(=O)c1nncn1CC[O],CNCC(=O)CC(=O)c1nncn1CC[O-],275
CNCC(C)(Br)C1C[N]NC1O,CNCC(C)(Br)C1C[N-]NC1O,57
CNCC(C)(Br)C1CN[N]C1O,CNCC(C)(Br)C1CN[N-]C1O,76
CNCC(C)(Br)C1CNNC1[O],CNCC(C)(Br)C1CNNC1[O-],252
CNCC(C)(C)C(O)C(=O)COB([O])n1nnnc1Cl,CNCC(C)(C)C(O)C(=O)COB([O-])n1nnnc1Cl,454
C[N]CC(C)(CN(C)C)c1cc(F)nnn1,C[N-]CC(C)(CN(C)C)c1cc(F)nnn1,147
C[N]CC(C)C1CCCO1,C[N-]CC(C)C1CCCO1,85
C[N]CC1C(N)CNC1C,C[N-]CC1C(N)CNC1C,103
CNCC1C([NH])CNC1C,CNCC1C([NH-])CNC1C,129
CNCC1C(N)C[N]C1C,CNCC1C(N)C[N-]C1C,94
CNCC1CC(B([O])O)CCC1NS(=O)(=O)c1cccnc1,CNCC1CC(B([O-])O)CCC1NS(=O)(=O)c1cccnc1,339
CNCC1CC(B(O)O)CCC1[N]S(=O)(=O)c1cccnc1,CNCC1CC(B(O)O)CCC1[N-]S(=O)(=O)c1cccnc1,350
C[N]CC1CCOC1,C[N-]CC1CCOC1,89
C[N]CC1CN1C(=O)O,C[N-]CC1CN1C(=O)O,114
CNCC1CN1C([O])=O,CNCC1CN1C(=O)[O-],352
C[N]CN(C)c1cccc(NS(=O)(=O)C2SCCCS2)c1,C[N-]CN(C)c1cccc(NS(=O)(=O)C2SCCCS2)c1,145
CNCN(C)c1cccc([N]S(=O)(=O)C2SCCCS2)c1,CNCN(C)c1cccc([N-]S(=O)(=O)C2SCCCS2)c1,317